Geometry and vibrations (computed, isolated molecules, Å, at the energy minimum)

N[C@@](O)(CC1CC1)c1ccc(Cl)cc1, C11H14ClNO

Harmonic vibrations (cm^-1): 40, 44, 76, 118, 160, 173, 215, 267, 299, 312, 334, 337, 368, 393, 415, 428, 482, 499, 507, 597, 637, 641, 741, 765, 793, 819, 839, 846, 852, 880, 904, 933, 955, 972, 989, 1028, 1036, 1051, 1083, 1093, 1108, 1119, 1131, 1147, 1161, 1194, 1206, 1208, 1228, 1270, 1306, 1312, 1324, 1370, 1392, 1424, 1434, 1472, 1480, 1518, 1528, 1619, 1644, 1666, 3028, 3092, 3137, 3149, 3160, 3197, 3203, 3213, 3218, 3227, 3243, 3496, 3583, 3792
Zero-point energy: 610 kJ/mol
Entropy at 298.15 K (vibrations below 60 cm^-1 counted as 60): 479.3 J/(mol K)
Rotational constants (GHz): 1.127, 0.311, 0.285

28
N[C@@](O)(CC1CC1)c1ccc(Cl)cc1
C -0.8237 -1.6111 2.5368
C -2.5717 -1.7362 0.8745
C 0.4158 1.8005 -0.3451
C -1.6574 -1.3686 -0.1029
C 1.7409 2.5007 -0.1381
H -0.5078 -1.7155 3.5642
H 0.9431 0.9453 -2.2302
H 0.6535 3.4087 -1.8439
C 0.2846 0.7211 -1.3855
C -2.1441 -1.8513 2.1917
H 1.1162 -1.0747 1.8042
C 0.5896 3.2227 -0.7820
C 0.0819 -1.2435 1.5451
H 1.2403 -1.3717 -2.6617
H -0.7363 0.6877 -1.7670
Cl -3.2783 -2.3104 3.4182
H -1.9759 -1.2924 -1.1330
H -3.6028 -1.9367 0.6241
H 0.0960 3.9939 -0.2120
C 0.6454 -0.6776 -0.8702
H 2.5646 2.2198 -0.7796
H 2.1355 0.1800 0.0460
H 0.7458 -2.5417 -1.6380
O 1.9870 -0.6692 -0.3817
C -0.3229 -1.1147 0.2210
N 0.5431 -1.6054 -1.9655
H 2.0183 2.7880 0.8646
H -0.1804 1.6523 0.5462

CC(C)(CC1CC1)C(F)(F)F, C8H13F3

Harmonic vibrations (cm^-1): 43, 77, 108, 134, 215, 241, 262, 262, 300, 321, 333, 346, 405, 446, 462, 582, 586, 642, 757, 784, 817, 840, 868, 902, 944, 967, 997, 1015, 1040, 1054, 1079, 1109, 1142, 1158, 1188, 1198, 1204, 1231, 1247, 1276, 1319, 1336, 1377, 1408, 1428, 1436, 1474, 1493, 1497, 1502, 1516, 1521, 1528, 3034, 3050, 3053, 3080, 3131, 3132, 3133, 3141, 3142, 3147, 3166, 3228, 3241
Zero-point energy: 527 kJ/mol
Entropy at 298.15 K (vibrations below 60 cm^-1 counted as 60): 437.9 J/(mol K)
Rotational constants (GHz): 2.005, 0.654, 0.637

24
CC(C)(CC1CC1)C(F)(F)F
C 0.5721 0.8542 -0.1168
C -1.0066 -1.0226 0.6307
H -0.3351 -3.1054 0.9724
H 0.7899 -0.4165 1.6056
C 0.1119 0.7959 -1.5726
F 2.7952 0.2874 -0.7414
H -2.5525 -1.8135 -0.7685
H -1.2529 1.7653 0.5716
C -0.1831 1.9542 0.6290
H -2.0490 -2.7876 1.4969
H -1.7352 -0.3692 1.0912
F 2.5401 1.2893 1.1465
H 1.0288 -1.2463 0.0777
H -0.9507 0.5677 -1.6069
H 0.6446 0.0242 -2.1261
H -0.8350 -2.1321 -1.2794
C 2.0535 1.2030 -0.1004
H 0.1056 1.9911 1.6783
F 2.3025 2.3804 -0.6918
H 0.2749 1.7518 -2.0671
C -1.5180 -1.9042 -0.4740
C -1.2174 -2.4893 0.8777
H 0.0090 2.9275 0.1811
C 0.4074 -0.5050 0.5864

C[C@@H]1C[C@H]1/C=N/c1ccc(C(F)F)cn1, C11H12F2N2

Harmonic vibrations (cm^-1): 22, 39, 43, 62, 103, 141, 181, 215, 227, 248, 290, 340, 364, 406, 417, 450, 466, 532, 541, 571, 651, 686, 760, 788, 836, 856, 883, 893, 894, 902, 967, 988, 998, 1018, 1042, 1062, 1066, 1110, 1111, 1115, 1137, 1149, 1205, 1216, 1240, 1257, 1266, 1276, 1312, 1326, 1376, 1389, 1407, 1418, 1432, 1453, 1497, 1501, 1513, 1520, 1614, 1649, 1695, 3036, 3050, 3087, 3110, 3114, 3143, 3157, 3188, 3190, 3201, 3222, 3236
Zero-point energy: 561 kJ/mol
Entropy at 298.15 K (vibrations below 60 cm^-1 counted as 60): 497.2 J/(mol K)
Rotational constants (GHz): 1.999, 0.195, 0.187

27
C[C@@H]1C[C@H]1/C=N/c1ccc(C(F)F)cn1
H 3.0959 1.5393 -0.3385
C -3.0464 -1.5478 -1.4491
C -4.1920 -1.9404 -2.3293
H 1.9739 0.7043 2.4111
N -1.5981 0.1810 -0.6285
H 1.5721 3.2282 0.6493
C 3.1145 1.6331 0.7397
C 4.4417 1.3651 1.3932
F -4.0347 -3.2194 -2.7631
C -2.5932 -0.2357 -1.4147
H 2.4872 3.1451 2.2250
H -2.7613 -3.5093 -0.6105
H 5.1988 2.0643 1.0389
C 1.8555 1.1664 1.4417
C 0.7618 0.6471 0.6272
C -1.0162 -0.7181 0.1666
H -5.1632 -1.8837 -1.8380
H 0.5930 1.1219 -0.3439
N 0.0291 -0.3214 1.0216
H 4.3624 1.4764 2.4745
C -1.4151 -2.0568 0.2178
H 4.7867 0.3533 1.1837
H -3.0451 0.5134 -2.0508
C 2.1862 2.6431 1.3177
F -4.2456 -1.1419 -3.4262
C -2.4394 -2.4777 -0.6077
H -0.9084 -2.7297 0.8925

C[C@@H]1C[C@H]1/C=N\c1ccc(C(F)F)cn1, C11H12F2N2

Harmonic vibrations (cm^-1): 19, 31, 38, 56, 117, 132, 187, 208, 233, 248, 313, 354, 374, 409, 417, 460, 473, 531, 584, 612, 648, 689, 757, 793, 821, 853, 880, 886, 893, 895, 967, 978, 996, 1002, 1040, 1052, 1064, 1106, 1109, 1114, 1136, 1149, 1207, 1208, 1238, 1251, 1267, 1271, 1315, 1325, 1377, 1406, 1406, 1424, 1432, 1455, 1496, 1501, 1512, 1522, 1608, 1652, 1708, 3036, 3086, 3087, 3110, 3117, 3141, 3157, 3190, 3202, 3207, 3220, 3234
Zero-point energy: 562 kJ/mol
Entropy at 298.15 K (vibrations below 60 cm^-1 counted as 60): 494.9 J/(mol K)
Rotational constants (GHz): 1.142, 0.281, 0.246

27
C[C@@H]1C[C@H]1/C=N\c1ccc(C(F)F)cn1
H -2.7470 -2.3048 0.4904
C -3.0056 0.5282 -1.4880
C 1.8064 1.8359 0.2144
H -3.7718 0.0462 0.5051
N 0.6465 -0.0576 1.1336
H -3.5446 1.4640 -1.5151
H -0.9998 -0.1674 -0.7994
C 2.9722 1.1037 0.1177
F 3.9224 -2.3631 0.3961
C 4.2213 -1.0435 0.5131
F 4.9801 -0.7008 -0.5622
H 1.7553 2.8709 -0.0874
C -1.6013 1.5842 0.3528
H -2.4588 -2.1323 -1.2402
C -3.1424 -0.3401 -0.2864
C -1.8534 0.4235 -0.5065
C -3.1148 -1.8368 -0.4215
C 2.9704 -0.2227 0.5477
C 0.6599 1.2100 0.7182
H -4.1107 -2.2265 -0.6316
C 1.7895 -0.7465 1.0529
H -2.4732 2.2049 0.5614
H -2.8681 0.0487 -2.4458
N -0.5031 1.9769 0.8690
H 1.7518 -1.7704 1.3992
H 4.8469 -0.9301 1.3983
H 3.8719 1.5454 -0.2858

O=S(=O)(N[C@@H]1CCC[C@@H](C(F)(F)/C=N/O)C1)[C@H]1CCCNCOC1, C14H25F2N3O4S

Harmonic vibrations (cm^-1): 26, 34, 51, 69, 73, 107, 110, 121, 127, 140, 155, 166, 182, 199, 218, 242, 262, 269, 283, 284, 307, 319, 334, 349, 378, 393, 405, 412, 423, 440, 462, 465, 471, 477, 510, 522, 548, 567, 587, 593, 624, 655, 724, 731, 744, 801, 818, 826, 852, 869, 883, 885, 905, 910, 913, 934, 956, 984, 1003, 1015, 1020, 1034, 1066, 1071, 1081, 1095, 1098, 1112, 1123, 1129, 1138, 1143, 1158, 1170, 1174, 1185, 1205, 1211, 1234, 1243, 1262, 1285, 1294, 1295, 1307, 1312, 1328, 1331, 1340, 1345, 1357, 1362, 1371, 1380, 1386, 1388, 1391, 1398, 1405, 1406, 1416, 1434, 1446, 1471, 1481, 1483, 1487, 1490, 1491, 1500, 1502, 1507, 1511, 1512, 1540, 1710, 2963, 2978, 3003, 3021, 3030, 3033, 3046, 3052, 3058, 3062, 3072, 3080, 3089, 3093, 3095, 3104, 3107, 3112, 3117, 3122, 3149, 3153, 3576, 3582, 3610
Zero-point energy: 1083 kJ/mol
Entropy at 298.15 K (vibrations below 60 cm^-1 counted as 60): 660.4 J/(mol K)
Rotational constants (GHz): 0.342, 0.161, 0.122

49
O=S(=O)(N[C@@H]1CCC[C@@H](C(F)(F)/C=N/O)C1)[C@H]1CCCNCOC1
H -2.4153 1.5552 -3.8288
C -1.4344 -1.1306 -0.5019
H -3.6136 1.7835 -2.5624
C 3.2074 0.2977 1.4960
H -1.8499 -3.1146 -2.9976
H -0.4825 -1.0286 0.0106
C 2.0501 1.0358 0.8198
H -2.7522 -1.7655 -4.4361
H -4.1259 -0.5544 -2.4564
H -1.4458 2.0508 -1.5932
O 1.6533 -2.1863 -1.8001
H 3.7458 1.7552 2.9495
C 2.9373 -1.7040 -0.0647
O -2.6303 2.3702 0.7588
N -0.3005 1.6141 0.8306
H 1.7052 -0.2830 3.9279
H 4.1276 0.5638 0.9688
F 4.3097 -1.7521 1.7999
H 4.0838 0.1158 3.4666
N -2.5104 -1.2655 -3.5974
C -2.8290 1.1126 -2.9216
O -2.0705 0.2509 1.9526
F 2.1562 -1.7401 2.1403
H 0.6935 -2.1331 -1.9558
H 0.4416 -0.1198 1.6665
H 1.9020 0.6950 -0.2027
H 2.1934 1.2034 4.7123
H -2.0602 -1.8097 0.0787
H 1.1719 2.5470 2.9182
C -2.1755 -2.1792 -2.5468
C -2.1272 0.2385 -0.6330
C 0.9181 1.4837 3.0001
S -1.8664 1.1655 0.8706
H -4.1286 -0.0705 -4.1380
H -0.0240 1.4098 3.5429
H -0.2199 2.6194 0.7747
O -1.0908 -1.7253 -1.7468
C -3.4774 -0.2224 -3.2774
C 2.0281 0.7396 3.7393
H -3.2123 0.1107 -0.6088
H 3.8079 -1.8970 -0.6834
N 1.7411 -1.7997 -0.4820
C -1.7176 1.0349 -1.8761
H 2.3226 2.0949 0.7694
H -3.0224 -2.3771 -1.8749
C 0.7425 0.9241 1.5946
C 3.1324 -1.2213 1.3468
C 3.3457 0.7380 2.9611
H -0.8346 0.5698 -2.3104

O=S(=O)(N[C@@H]1CCC[C@H](C(F)(F)/C=N/O)C1)[C@@H]1CCCNCOC1, C14H25F2N3O4S

Harmonic vibrations (cm^-1): 22, 24, 30, 47, 66, 83, 95, 105, 122, 138, 146, 165, 172, 191, 202, 234, 251, 255, 272, 284, 303, 314, 328, 338, 346, 394, 397, 408, 438, 440, 447, 462, 469, 473, 483, 513, 523, 541, 579, 593, 619, 632, 650, 708, 746, 803, 806, 829, 848, 873, 878, 884, 890, 917, 937, 940, 965, 987, 993, 1002, 1011, 1027, 1046, 1054, 1070, 1096, 1100, 1116, 1129, 1131, 1143, 1145, 1160, 1176, 1184, 1196, 1200, 1226, 1238, 1255, 1260, 1279, 1285, 1294, 1299, 1308, 1325, 1331, 1341, 1349, 1351, 1358, 1367, 1378, 1382, 1385, 1388, 1391, 1405, 1412, 1415, 1424, 1439, 1453, 1472, 1477, 1490, 1491, 1492, 1496, 1501, 1504, 1510, 1519, 1524, 1708, 2946, 3002, 3022, 3023, 3030, 3033, 3036, 3039, 3047, 3051, 3062, 3068, 3077, 3087, 3090, 3099, 3106, 3107, 3115, 3120, 3132, 3146, 3561, 3612, 3836
Zero-point energy: 1080 kJ/mol
Entropy at 298.15 K (vibrations below 60 cm^-1 counted as 60): 674.1 J/(mol K)
Rotational constants (GHz): 0.318, 0.148, 0.121

49
O=S(=O)(N[C@@H]1CCC[C@H](C(F)(F)/C=N/O)C1)[C@@H]1CCCNCOC1
C 2.7150 -0.1718 2.2024
H 3.6236 0.7368 0.4782
C 0.4145 0.3233 3.1113
H -0.6032 0.6743 -1.1818
O -2.0709 -1.6327 -1.0712
H 3.5174 -1.2539 -0.9991
C 0.6609 -0.7461 0.8668
H 1.5371 0.1616 -0.8727
H -0.0213 1.3908 -2.6789
C -3.2608 1.2831 -1.3584
H 0.6102 -1.7429 1.3173
H -3.7715 2.1695 -0.9832
H 1.2838 1.2314 1.4314
C 2.9410 -1.2256 -0.0748
N -2.8370 0.4652 -0.2296
H -1.1015 -0.3356 -4.0183
H -4.0373 -1.1583 -0.8298
H 4.5693 -0.5640 1.1764
O 0.3749 -2.6044 -3.5859
C 0.7489 1.3991 4.1026
C 3.5527 -0.2570 0.9303
H -3.0620 -1.3825 0.6503
H 2.7037 -1.1462 2.6968
N 1.4834 2.3711 3.7441
H -3.0543 -0.9884 -2.7763
H 0.3146 1.3263 5.0953
H -4.0005 0.7331 -1.9492
C -0.8514 0.8495 -2.2267
H 3.1543 0.5437 2.8959
F -0.8991 0.5161 2.7580
H -2.4531 1.8623 -3.2825
C 1.2770 0.2292 1.8693
O 1.6254 -0.4687 -3.2923
H 2.9314 -2.2385 0.3377
H -3.1502 0.8173 0.6591
H -1.9842 -2.3771 -2.9641
H 0.1858 -2.3667 -0.9562
C -2.0936 -1.4109 -2.4739
F 0.4293 -0.8643 3.7888
C 1.5098 -0.8204 -0.3966
H -0.3547 -0.4460 0.6141
S 0.5994 -1.3786 -2.8861
C -0.9689 -0.4910 -2.9425
N 0.9058 -1.7697 -1.3411
C -3.0729 -0.9454 -0.3451
O 1.6368 3.2845 4.7804
H -1.7707 2.7260 -1.9250
H 2.2059 3.9539 4.3934
C -2.0927 1.7384 -2.2583